Calculated vibrations of CN(/C=C\c1ccc([N+](=O)[O-])cc1)CCCO, C12H16N2O3 (isolated molecules, harmonic):

Harmonic vibrations (cm^-1): 23, 37, 44, 56, 66, 90, 113, 133, 175, 198, 231, 261, 296, 305, 313, 378, 394, 412, 418, 464, 523, 528, 558, 573, 615, 638, 699, 723, 746, 778, 783, 850, 850, 868, 874, 899, 915, 936, 957, 988, 998, 1001, 1031, 1075, 1108, 1115, 1122, 1134, 1150, 1180, 1197, 1224, 1228, 1257, 1268, 1305, 1329, 1341, 1362, 1383, 1385, 1401, 1423, 1434, 1451, 1468, 1475, 1486, 1500, 1508, 1520, 1522, 1534, 1579, 1644, 1645, 1685, 2968, 2990, 3000, 3045, 3074, 3095, 3101, 3115, 3144, 3177, 3177, 3188, 3213, 3234, 3235, 3707
Zero-point energy: 716 kJ/mol
Entropy at 298.15 K (vibrations below 60 cm^-1 counted as 60): 549.1 J/(mol K)
Rotational constants (GHz): 0.991, 0.205, 0.179